Geometry and vibrations, computed (isolated molecules, Å, at the energy minimum)

**C[C@]1(Cl)SCC[C@H]1C(=O)N[C@@H]1C[C@H](NO)CCS1, C11H19ClN2O2S2**

Frequencies (harmonic, cm-1): 16, 27, 48, 54, 75, 95, 120, 132, 166, 188, 209, 219, 226, 251, 269, 274, 302, 323, 330, 344, 357, 396, 406, 436, 457, 485, 495, 532, 544, 558, 587, 662, 677, 697, 707, 749, 816, 840, 861, 882, 897, 912, 946, 990, 1000, 1010, 1018, 1041, 1062, 1072, 1085, 1086, 1099, 1121, 1138, 1149, 1180, 1186, 1193, 1214, 1230, 1245, 1265, 1289, 1301, 1308, 1312, 1322, 1332, 1336, 1368, 1377, 1385, 1402, 1420, 1422, 1474, 1476, 1488, 1489, 1492, 1492, 1503, 1505, 1546, 1732, 2974, 3024, 3043, 3044, 3046, 3051, 3053, 3070, 3076, 3094, 3098, 3109, 3112, 3134, 3135, 3152, 3470, 3622, 3837
Zero-point energy: 801 kJ/mol
Entropy at 298.15 K (vibrations below 60 cm^-1 counted as 60): 594.6 J/(mol K)
Rotational constants (GHz): 0.603, 0.158, 0.140

37
C[C@]1(Cl)SCC[C@H]1C(=O)N[C@@H]1C[C@H](NO)CCS1 C11H19ClN2O2S2
C -1.2268 3.8148 -0.0069
C -1.9131 2.6447 -0.6807
Cl -0.7502 1.9836 -1.9270
S -3.4551 3.1617 -1.4768
C -4.3759 1.6530 -1.0274
C -3.3385 0.6631 -0.5120
C -2.3209 1.4959 0.2560
C -1.1126 0.7889 0.8499
O -0.4368 1.3303 1.7089
N -0.8542 -0.4625 0.3919
C 0.3675 -1.1388 0.7660
C 1.5240 -0.7459 -0.1437
C 2.8225 -1.4449 0.2313
N 3.8627 -0.9310 -0.6554
O 5.1338 -1.2909 -0.0848
C 2.7152 -2.9531 0.0849
C 1.6711 -3.5343 1.0233
S 0.0014 -2.9157 0.7021
H -0.2965 3.4866 0.4497
H -1.8816 4.2135 0.7664
H -1.0204 4.5961 -0.7352
H -5.0976 1.9038 -0.2523
H -4.9065 1.2827 -1.9003
H -3.7967 -0.1000 0.1157
H -2.8611 0.1752 -1.3637
H -2.8193 1.9714 1.1053
H -1.3062 -0.7672 -0.4538
H 0.5870 -0.8507 1.7934
H 1.2646 -0.9836 -1.1779
H 1.6440 0.3388 -0.0657
H 3.0697 -1.2083 1.2756
H 3.8548 0.0816 -0.5781
H 5.5762 -1.7289 -0.8146
H 2.4643 -3.1910 -0.9504
H 3.6850 -3.3980 0.3126
H 1.5985 -4.6146 0.9101
H 1.9276 -3.3262 2.0635

**C=C(C)C=C=CCCCl, C8H11Cl**

Frequencies (harmonic, cm-1): 38, 56, 72, 110, 178, 197, 209, 282, 356, 387, 425, 495, 533, 607, 688, 700, 788, 829, 861, 894, 907, 934, 982, 1040, 1044, 1061, 1068, 1134, 1190, 1237, 1287, 1329, 1335, 1359, 1414, 1434, 1466, 1477, 1485, 1492, 1499, 1679, 2011, 3025, 3039, 3085, 3103, 3104, 3127, 3135, 3146, 3148, 3150, 3239
Zero-point energy: 436 kJ/mol
Entropy at 298.15 K (vibrations below 60 cm^-1 counted as 60): 428.8 J/(mol K)
Rotational constants (GHz): 2.370, 0.677, 0.549

20
C=C(C)C=C=CCCCl C8H11Cl
C -1.7711 -0.6065 2.9807
C -1.2964 -0.4362 1.7392
C -1.3935 -1.4952 0.6848
C -0.6467 0.8277 1.3765
C -0.1406 1.0801 0.1893
C 0.3776 1.3206 -0.9861
C 1.8012 1.0092 -1.3557
C 1.9085 0.1133 -2.5753
Cl 1.2377 -1.5126 -2.2613
H -1.6853 0.1737 3.7244
H -2.2514 -1.5290 3.2734
H -1.8821 -2.3852 1.0744
H -1.9568 -1.1315 -0.1753
H -0.4032 -1.7648 0.3170
H -0.5874 1.5936 2.1423
H -0.2465 1.7669 -1.7552
H 2.3135 0.5494 -0.5121
H 2.3257 1.9385 -1.5974
H 2.9442 -0.0311 -2.8670
H 1.3527 0.5193 -3.4167